Calculated reaction thermochemistry (gas phase, 298.15 K, ±0.04 eV)

| reaction | heat of reaction (eV) | Gibbs energy of reaction (eV) |
| --- | --- | --- |
| O=C(O)c1ccc2ccnnc2c1CCO + CN (methylamine) ⇌ CNC(=O)c1ccc2ccnnc2c1CCO + O (water) | -0.404 | -0.391 |